# Isomers, calculated (isolated molecules, 298.15 K)

## C11H13NO (±0.02 eV)

isomer	enthalpy above the lowest of these (eV)
c1c2c(cc3c1NCCC3)OCC2	0.586
O=C(Nc1ccccc1)C1CCC1	0.702
CC(C)(C)c1nc2ccccc2o1	0.000

## C14H25N3O2S2 (±0.013 eV)

isomer	enthalpy above the lowest of these (eV)
CCO[C@H]1CN[C@@H](C[C@H]2CN[C@]3(/C=N/O)C[C@@H](S)S[C@H]23)C1	0.000
CCO[C@H]1CN[C@@H](C[C@H]2CN[C@]3(/C=N/O)C[C@@H](S)S[C@@H]23)C1	0.526
CCO[C@H]1CN[C@H](C[C@H]2CN[C@]3(/C=N/O)C[C@@H](S)S[C@@H]23)C1	0.498
CCO[C@H]1CN[C@@H](C[C@H]2CN[C@]3(/C=N\O)C[C@@H](S)S[C@@H]23)C1	0.588

## C16H17N (±0.012 eV)

isomer	enthalpy above the lowest of these (eV)
c1ccc(C[C@H]2N[C@@H]2Cc2ccccc2)cc1	0.000
c1ccc(C[C@H]2N[C@H]2Cc2ccccc2)cc1	0.062